## Bonds broken and formed (calculated, isolated molecules, 298.15 K, bond dissociation enthalpies in kcal/mol, ±0.6 kcal/mol)

CC(=O)OC1CCC(=O)C(S(C)(=O)=O)C1 + O → CS(=O)(=O)C1CC(O)CCC1=O + CC(=O)O; broken C-O in CC(=O)OC1CCC(=O)C(S(C)(=O)=O)C1 90.4, O-H in O 118.6; formed C-O in CS(=O)(=O)C1CC(O)CCC1=O 96.7, O-H in CC(=O)O 109.3; ΔH 209.0 - 206.0 = 3.0 kcal/mol